# Geometry of CCc1ccc(/N=C/[C@@H]2CC[C@H]3OCNC[C@H]3C2)cc1, C17H24N2O, computed (isolated molecules, Å, at the energy minimum)

Rotational constants (GHz): 1.368, 0.100, 0.098

44
C17H24N2O
C -4.6545 2.8871 -4.8446
C -4.1423 1.4476 -4.8581
C -3.0717 1.2265 -3.8253
C -3.3926 0.7898 -2.5422
C -2.4126 0.6342 -1.5675
C -1.0816 0.9262 -1.8625
N -0.0485 0.8057 -0.9058
C 0.0047 -0.2626 -0.2174
C 1.0404 -0.4747 0.8371
C 1.9667 -1.6308 0.4515
C 3.0220 -1.8557 1.5282
C 2.3644 -2.1667 2.8683
O 3.3203 -2.4082 3.8977
C 3.9773 -1.2267 4.3427
N 3.0964 -0.2011 4.8261
C 2.1090 0.1434 3.8058
C 1.3628 -1.0897 3.2978
C 0.3686 -0.7754 2.1807
C -0.7533 1.3953 -3.1339
C -1.7361 1.5236 -4.1043
H -3.8411 3.5835 -5.0467
H -5.0681 3.1367 -3.8679
H -5.4294 3.0387 -5.5950
H -4.9708 0.7621 -4.6736
H -3.7482 1.2102 -5.8476
H -4.4248 0.5695 -2.2990
H -2.6805 0.3100 -0.5707
H -0.7019 -1.0864 -0.3855
H 1.6238 0.4458 0.9022
H 1.3691 -2.5398 0.3229
H 2.4404 -1.4210 -0.5081
H 3.6447 -0.9625 1.6015
H 3.6798 -2.6841 1.2644
H 1.8299 -3.1143 2.7637
H 4.5739 -0.8018 3.5313
H 4.6401 -1.5512 5.1394
H 2.6204 -0.5400 5.6539
H 2.6376 0.6439 2.9913
H 1.4048 0.8662 4.2186
H 0.8077 -1.4946 4.1499
H -0.2983 -1.6337 2.0455
H -0.2607 0.0672 2.4786
H 0.2771 1.6411 -3.3486
H -1.4648 1.8669 -5.0948